Reaction enthalpies from bond strengths, computed (gas phase, 298.15 K, bond dissociation enthalpies in kcal/mol, ±0.5 kcal/mol):

O=CCC=CCC1CC1 + O (water) -> OCC=CCC1CC1 + C=O (formaldehyde)
Broken: C-C in O=CCC=CCC1CC1 68.5, O-H in O (water) 118.6
Formed: C-O in OCC=CCC1CC1 79.4, C-H in C=O (formaldehyde) 88.1
ΔH = 187.1 - 167.5 = 19.6 kcal/mol